## Tautomeric equilibria (calculated, isolated molecules, 298.15 K, from a machine-learned potential, ±0.3 kcal/mol)

tautomer A: tautomer B, ΔH (A to B) (kcal/mol), ΔG (A to B) (kcal/mol), B at equilibrium (%)
C=C(O)NCCOC: COCCNC(C)=O, -24.5, -25.4, >99
COCCN=C(C)O: COCCNC(C)=O, -12.0, -13.2, >99
NN=C(N)O: NNC(N)=O, -11.8, -11.8, >99
N=C(O)NN: NNC(N)=O, -15.2, -15.6, >99
N#CN1CC(O)C=C1O: N#CN1CC(O)CC1=O, -20.8, -20.7, >99
CC(=C(O)O)C(F)F: CC(C(=O)O)C(F)F, -22.4, -22.2, >99
CC(=N)OC=[N+]([O-])O: CC(=N)OC[N+](=O)[O-], -18.0, -17.6, >99
C=C(N)c1ccccc1: CC(=N)c1ccccc1, -3.8, -4.0, >99
C=CC(O)=CCN: C=CC(=O)CCN, -4.9, -5.6, >99
C=C(S)C#N: CC(=S)C#N, -0.5, -0.3, 63
CC(O)=CN=N: CC(=O)C=NN, -8.4, -9.9, >99
C=C(O)C=NN: CC(=O)C=NN, -9.1, -10.4, >99
C=C(O)CN=N: CC(=O)C=NN, -20.3, -21.5, >99
CC(=O)CN=N: CC(=O)C=NN, -10.3, -10.2, >99
N=CC(O)OCCN: NCCOC(=O)CN, -22.5, -23.7, >99
NC=C(O)OCCN: NCCOC(=O)CN, -23.2, -24.5, >99
OC(Cl)=CC(F)F: O=C(Cl)CC(F)F, -18.1, -17.7, >99